**Enthalpies of homolysis (computed, gas phase, 298.15 K, some bonds left out, machine-learned potential, ±1.9 kJ/mol)**

CC(C#N)CC[N+](=O)[O-]:

| bond | radicals formed | enthalpy of homolysis (kJ/mol) |
| --- | --- | --- |
| C-C | C[CH]CC[N+](=O)[O-] + [C]#N | 496 |
| C-H | [CH2]C(C#N)CC[N+](=O)[O-] + hydrogen atom, [H] | 430 |
| C-H | CC(C#N)[CH]C[N+](=O)[O-] + hydrogen atom, [H] | 424 |
| C-H | CC(C#N)C[CH][N+](=O)[O-] + hydrogen atom, [H] | 405 |
| C-C | [CH2]C(C)C#N + [CH2][N+](=O)[O-] | 381 |
| C-H | C[C](C#N)CC[N+](=O)[O-] + hydrogen atom, [H] | 377 |
| C-C | methyl radical, [CH3] + N#C[CH]CC[N+](=O)[O-] | 347 |
| C-C | C[CH]C#N + [CH2]C[N+](=O)[O-] | 342 |
| C-N | [CH2]CC(C)C#N + O=[N+][O-] | 255 |

O=NOC=CCCl:

| bond | radicals formed | enthalpy of homolysis (kJ/mol) |
| --- | --- | --- |
| C-H | O=NOC=[C]CCl + hydrogen atom, [H] | 468 |
| C-C | [CH]=CON=O + [CH2]Cl | 425 |
| C-H | O=NOC=C[CH]Cl + hydrogen atom, [H] | 349 |
| C-O | [O]N=O + [CH]=CCCl | 303 |
| C-Cl | [CH2]C=CON=O + chlorine atom, [Cl] | 284 |
| N-O | [N]=O + [O]C=CCCl | 71 |

COC1CCCOC1:

| bond | radicals formed | enthalpy of homolysis (kJ/mol) |
| --- | --- | --- |
| C-H | COC1C[CH]COC1 + hydrogen atom, [H] | 419 |
| C-H | COC1[CH]CCOC1 + hydrogen atom, [H] | 417 |
| C-H | COC1CC[CH]OC1 + hydrogen atom, [H] | 404 |
| C-H | CO[C]1CCCOC1 + hydrogen atom, [H] | 402 |
| C-H | COC1[CH]OCCC1 + hydrogen atom, [H] | 401 |
| C-H | [CH2]OC1CCCOC1 + hydrogen atom, [H] | 399 |
| C-O | methoxy radical, C[O] + [CH]1CCCOC1 | 364 |
| C-O | methyl radical, [CH3] + [O]C1CCCOC1 | 348 |